Reaction enthalpies from bond strengths (calculated, gas phase, 298.15 K, bond dissociation enthalpies in kJ/mol, from a machine-learned potential, ±2 kJ/mol):

NCN1CCC(F)CC1 + BrBr → FC1CCN(Br)CC1 + NCBr
Broken: N-C in NCN1CCC(F)CC1 321.1, Br-Br in BrBr 192.5
Formed: N-Br in FC1CCN(Br)CC1 203.6, C-Br in NCBr 285.1
ΔH = 513.6 - 488.7 = 24.9 kJ/mol

CC(=O)CC(C)(C)c1ccccc1 + CCl → C + CC(=O)C(Cl)C(C)(C)c1ccccc1
Broken: H-C in CC(=O)CC(C)(C)c1ccccc1 392.7, C-Cl in CCl 349.7
Formed: H-C in C 438.0, C-Cl in CC(=O)C(Cl)C(C)(C)c1ccccc1 320.4
ΔH = 742.4 - 758.4 = -16.0 kJ/mol

COC1CCCC(C)C1 + [H][H] → CO + CC1CCCCC1
Broken: O-C in COC1CCCC(C)C1 361.8, H-H in [H][H] 435.4
Formed: O-H in CO 438.1, C-H in CC1CCCCC1 414.0
ΔH = 797.2 - 852.1 = -54.9 kJ/mol